Calculated positions (Å) and forces (meV/Å, ±9), a distorted molecule. Atoms in the order of the SMILES, hydrogens last

# C[C@H](CN)S(C)(=O)=O

Energy above the relaxed shape: 3803 meV

{"atoms": ["C", "C", "C", "N", "S", "C", "O", "O", "H", "H", "H", "H", "H", "H", "H", "H", "H", "H", "H"],
 "positions": [[-0.141, -1.301, -1.164], [0.102, 0.111, -0.561], [1.511, 0.417, -0.511], [1.694, 1.862, -0.325], [-0.335, -0.138, 1.191], [-2.211, -0.316, 1.073], [0.048, -1.307, 1.725], [-0.264, 1.114, 1.826], [-1.2, -1.787, -1.203], [0.207, -1.305, -2.304], [0.506, -2.134, -0.774], [-0.398, 0.849, -0.818], [1.944, 0.245, -1.555], [2.21, -0.144, 0.23], [2.475, 2.147, -0.553], [1.341, 2.137, 0.402], [-2.57, 0.623, 0.587], [-2.609, -1.215, 0.604], [-2.55, -0.4, 2.126]],
 "forces": [[-212.0, -1601.0, -3388.0], [3199.0, -9952.0, 4504.0], [4842.0, 1373.0, -1456.0], [-5288.0, -7596.0, -7161.0], [-7822.0, 4686.0, -4213.0], [587.0, 674.0, 199.0], [3795.0, -6439.0, 3061.0], [1548.0, 1946.0, 1329.0], [1661.0, 1502.0, 367.0], [-839.0, 336.0, 2148.0], [-438.0, 1294.0, 281.0], [-4883.0, 6474.0, -2931.0], [-413.0, -218.0, 1314.0], [-1657.0, 211.0, -1093.0], [9382.0, 3549.0, -2426.0], [-4325.0, 4015.0, 9867.0], [42.0, -859.0, 497.0], [434.0, 97.0, -393.0], [387.0, 505.0, -507.0]]}